**Conformers (computed, gas phase, atoms numbered as in the SMILES, hydrogens last, ±0.004 eV)**

C#C[C@@H]1c2cc(P(C)C)c(Oc3csnn3)cc2CC[C@H]1NO:

conformer: shape, ΔE (eV)
1: C5-C6-P7-C8 11°; C6-C10-O11-C12 140°; C10-O11-C12-C13 143°; C20-C21-N22-O23 68°; C21-N22-O23-H41 -124°, 0.000
2: C5-C6-P7-C8 108°; C6-C10-O11-C12 -111°; C10-O11-C12-C13 -179°; C20-C21-N22-O23 -74°; C21-N22-O23-H41 126°, 0.018
3: C5-C6-P7-C8 111°; C6-C10-O11-C12 141°; C10-O11-C12-C13 141°; C20-C21-N22-O23 180°; C21-N22-O23-H41 124°, 0.034
4: C5-C6-P7-C8 127°; C6-C10-O11-C12 -136°; C10-O11-C12-C13 -147°; C20-C21-N22-O23 69°; C21-N22-O23-H41 -125°, 0.042
5: C5-C6-P7-C8 49°; C6-C10-O11-C12 77°; C10-O11-C12-C13 7°; C20-C21-N22-O23 -74°; C21-N22-O23-H41 127°, 0.043

C#C[C@@H]1c2ccccc2OC[C@@]1(C#Cc1c[nH]cn1)NC(C)C:

1: C11-C12-N20-C21 -71°; C12-N20-C21-C22 114°, 0.000
2: C11-C12-N20-C21 -177°; C12-N20-C21-C22 111°, 0.058
3: C11-C12-N20-C21 -55°; C12-N20-C21-C22 180°, 0.059
4: C11-C12-N20-C21 -174°; C12-N20-C21-C22 124°, 0.092
5: C11-C12-N20-C21 -174°; C12-N20-C21-C22 -110°, 0.097

C#C[C@@H]1c2cn[nH]c2C[C@@H]1Br:

1: differs in other angles, 0.000
2: differs in other angles, 0.040

C#C[C@@H]1c2ncnnc2[C@@H](NC#N)O[C@@H]1S:

1: C9-C10-N11-C12 44°; O14-C15-S16-H23 -71°, 0.000
2: C9-C10-N11-C12 -172°; O14-C15-S16-H23 -71°, 0.008
3: C9-C10-N11-C12 -177°; O14-C15-S16-H23 78°, 0.042
4: C9-C10-N11-C12 58°; O14-C15-S16-H23 56°, 0.060
5: C9-C10-N11-C12 -165°; O14-C15-S16-H23 52°, 0.075

C#C[C@@H]1c2ncnnc2[C@H](NC#N)O[C@@H]1S:

1: C9-C10-N11-C12 163°; O14-C15-S16-H23 -72°, 0.000
2: C9-C10-N11-C12 -55°; O14-C15-S16-H23 -71°, 0.005
3: C9-C10-N11-C12 167°; O14-C15-S16-H23 43°, 0.020
4: C9-C10-N11-C12 167°; O14-C15-S16-H23 179°, 0.022
5: C9-C10-N11-C12 121°; O14-C15-S16-H23 52°, 0.041

C#C[C@@H]1c2ncnnc2[C@H](NC#N)O[C@H]1S:

1: C9-C10-N11-C12 177°; O14-C15-S16-H23 -63°, 0.000
2: C9-C10-N11-C12 163°; O14-C15-S16-H23 -58°, 0.008
3: C9-C10-N11-C12 172°; O14-C15-S16-H23 63°, 0.018
4: C9-C10-N11-C12 163°; O14-C15-S16-H23 90°, 0.055